Enthalpies of homolysis (calculated, gas phase, 298.15 K, ±2 kJ/mol):

**NCC=Cc1cccc(N)c1**

bond: radicals formed, enthalpy of homolysis (kJ/mol)
- C-N: [NH2] + [CH2]C=Cc1cccc(N)c1, 278.2
- C-C: [CH2]N + [CH]=Cc1cccc(N)c1, 391.5
- C-C: [CH]=CCN + Nc1c[c]ccc1, 487.5
- C-N: NCC=Cc1c[c]ccc1 + [NH2], 435.5
- N-H: [NH]CC=Cc1cccc(N)c1 + [H], 419.8
- C-H: N[CH]C=Cc1cccc(N)c1 + [H], 307.7
- C-H: NC[C]=Cc1cccc(N)c1 + [H], 452.0
- C-H: NCC=[C]c1cccc(N)c1 + [H], 431.3
- C-H: NCC=Cc1[c]ccc(N)c1 + [H], 473.9
- C-H: NCC=Cc1c[c]cc(N)c1 + [H], 470.6
- C-H: NCC=Cc1cc[c]c(N)c1 + [H], 474.6
- N-H: [NH]c1cccc(C=CCN)c1 + [H], 379.7
- C-H: NCC=Cc1[c]c(N)ccc1 + [H], 472.0

**C#Cc1cc(C(C)C)nc(Cc2ccccc2)n1**

- C-C: [C]#C + CC(C)c1c[c]nc(Cc2ccccc2)n1, 552.9
- C-C: C#Cc1c[c]nc(Cc2ccccc2)n1 + C[CH]C, 414.0
- C-C: C#Cc1cc([CH]C)nc(Cc2ccccc2)n1 + [CH3], 325.9
- C-C: C#Cc1cc(C(C)C)n[c]n1 + [CH2]c1ccccc1, 377.1
- C-C: C#Cc1cc(C(C)C)nc([CH2])n1 + [c]1ccccc1, 392.8
- C-H: [C]#Cc1cc(C(C)C)nc(Cc2ccccc2)n1 + [H], 559.1
- C-H: C#Cc1[c]c(C(C)C)nc(Cc2ccccc2)n1 + [H], 481.1
- C-H: C#Cc1cc([C](C)C)nc(Cc2ccccc2)n1 + [H], 362.0
- C-H: C#Cc1cc(C([CH2])C)nc(Cc2ccccc2)n1 + [H], 428.4
- C-H: C#Cc1cc(C(C)C)nc([CH]c2ccccc2)n1 + [H], 345.6
- C-H: C#Cc1cc(C(C)C)nc(Cc2[c]cccc2)n1 + [H], 472.6
- C-H: C#Cc1cc(C(C)C)nc(Cc2c[c]ccc2)n1 + [H], 470.7
- C-H: C#Cc1cc(C(C)C)nc(Cc2cc[c]cc2)n1 + [H], 471.9

**C=NC(=O)CCF**

- C-N: C=[N] + O=[C]CCF, 312.1
- C-C: C=N[C]=O + [CH2]CF, 295.3
- C-C: [CH2]C(=O)N=C + [CH2]F, 361.2
- C-F: [CH2]CC(=O)N=C + [F], 469.1
- C-H: [CH]=NC(=O)CCF + [H], 413.1
- C-H: C=NC(=O)[CH]CF + [H], 393.9
- C-H: C=NC(=O)C[CH]F + [H], 418.4

**CC(=O)NC1CCC(S(C)(=O)=O)C(C(C)=O)C1**

- C-C: [CH3] + CC(=O)C1CC(N[C]=O)CCC1S(C)(=O)=O, 374.0
- C-N: C[C]=O + CC(=O)C1CC([NH])CCC1S(C)(=O)=O, 405.2
- C-N: CC([NH])=O + CC(=O)C1C[CH]CCC1S(C)(=O)=O, 403.0
- C-S: CC(=O)NC1CC[CH]C(C(C)=O)C1 + C[S](=O)=O, 303.6
- C-S: CC(=O)NC1CCC([S](=O)=O)C(C(C)=O)C1 + [CH3], 300.6
- C-C: CC(=O)NC1C[CH]C(S(C)(=O)=O)CC1 + C[C]=O, 347.4
- C-C: CC(=O)NC1CCC(S(C)(=O)=O)C([C]=O)C1 + [CH3], 364.9
- C-H: [CH2]C(=O)NC1CCC(S(C)(=O)=O)C(C(C)=O)C1 + [H], 414.8
- N-H: CC(=O)[N]C1CCC(S(C)(=O)=O)C(C(C)=O)C1 + [H], 452.7
- C-H: CC(=O)N[C]1CCC(S(C)(=O)=O)C(C(C)=O)C1 + [H], 401.9
- C-H: CC(=O)NC1[CH]CC(S(C)(=O)=O)C(C(C)=O)C1 + [H], 416.0
- C-H: CC(=O)NC1C[CH]C(S(C)(=O)=O)C(C(C)=O)C1 + [H], 404.5
- C-H: CC(=O)NC1CC[C](S(C)(=O)=O)C(C(C)=O)C1 + [H], 401.7
- C-H: [CH2]S(=O)(=O)C1CCC(NC(C)=O)CC1C(C)=O + [H], 436.1
- C-H: CC(=O)NC1CCC(S(C)(=O)=O)[C](C(C)=O)C1 + [H], 368.1
- C-H: [CH2]C(=O)C1CC(NC(C)=O)CCC1S(C)(=O)=O + [H], 409.2
- C-H: CC(=O)NC1[CH]C(C(C)=O)C(S(C)(=O)=O)CC1 + [H], 423.4